## Computed acidities of C#CC=NC (gas phase, 298.15 K, ±0.017 eV)

ion formed	atom	deprotonation enthalpy (eV)
[C-]#CC=NC	C	15.810